**Reaction energies, calculated (isolated molecules, 298.15 K, ±0.6 kcal/mol)**

reaction: type | ΔH (kcal/mol) | ΔG (kcal/mol) | log10 K
- CCSc1cccnc1 + ClCl (chlorine) ⇌ CCSc1ccc(Cl)nc1 + Cl (hydrogen chloride): chlorination of the aromatic ring | -30.6 | -30.0 | 22.0
- CCSc1nc(C)co1 + O[N+](=O)[O-] (nitric acid) ⇌ CCSc1nc(C)c([N+](=O)[O-])o1 + O (water): nitration of the aromatic ring with nitric acid | -24.5 | -23.4 | 17.1
- CCSc1nnc(O)s1 + ClCl (chlorine) ⇌ Oc1nnc(SCCCl)s1 + Cl (hydrogen chloride): chlorination of a saturated carbon | -28.0 | -27.4 | 20.1